**Computed vibrations (gas phase, harmonic)**

CN(C)[C@@H](F)C[C@@H]1CO1, C6H12FNO:

Frequencies (harmonic, cm-1): 54, 61, 105, 151, 199, 215, 251, 295, 344, 370, 422, 490, 575, 609, 786, 809, 878, 916, 963, 966, 1048, 1076, 1100, 1120, 1129, 1162, 1163, 1175, 1193, 1226, 1285, 1290, 1309, 1349, 1380, 1441, 1445, 1461, 1478, 1489, 1497, 1511, 1514, 1531, 1536, 2999, 3006, 3067, 3089, 3092, 3098, 3112, 3118, 3130, 3138, 3151, 3207
Zero-point energy: 113.8 kcal/mol
Entropy at 298.15 K (vibrations below 60 cm^-1 counted as 60): 412.7 J/(mol K)
Rotational constants (GHz): 2.803, 0.927, 0.874

CN(C)[C@@H](F)CO, C4H10FNO:

Frequencies (harmonic, cm-1): 75, 125, 201, 207, 235, 265, 330, 410, 446, 465, 557, 611, 797, 974, 988, 1075, 1094, 1098, 1125, 1160, 1195, 1204, 1277, 1316, 1346, 1368, 1427, 1448, 1461, 1484, 1493, 1507, 1515, 1531, 1540, 3004, 3015, 3037, 3091, 3094, 3104, 3121, 3134, 3144, 3770
Zero-point energy: 92.7 kcal/mol
Entropy at 298.15 K (vibrations below 60 cm^-1 counted as 60): 368.5 J/(mol K)
Rotational constants (GHz): 3.327, 2.063, 1.718